Molecules relaxed and distorted, calculated positions (Å). Atoms in the order of the SMILES, hydrogens last

**C=CCN(C=O)C[SiH3]**

43.1 kcal/mol higher:
19
positions
C -0.419 2.405 0.715
C 0.650 1.798 1.177
C 0.771 0.194 1.014
N -0.272 -0.387 0.430
C -1.246 -0.949 0.958
O -2.224 -1.510 0.366
C -0.294 -0.347 -1.176
Si 0.658 -1.772 -1.933
H -1.287 1.936 0.418
H -0.458 3.511 0.815
H 1.647 2.316 1.523
H 0.866 -0.115 2.059
H 1.771 -0.003 0.589
H -1.203 -0.881 2.153
H 0.231 0.585 -1.504
H -1.269 -0.341 -1.406
H -0.074 -3.095 -1.454
H 1.992 -1.784 -1.269
H 0.541 -1.743 -3.439

Relaxed:
19
positions
C -0.431 2.455 0.745
C 0.652 1.776 1.114
C 0.786 0.279 1.048
N -0.281 -0.376 0.330
C -1.317 -0.957 0.978
O -2.271 -1.476 0.430
C -0.288 -0.332 -1.129
Si 0.620 -1.813 -1.862
H -1.303 1.951 0.351
H -0.471 3.530 0.831
H 1.514 2.304 1.506
H 0.818 -0.128 2.061
H 1.740 0.016 0.583
H -1.206 -0.916 2.072
H 0.157 0.611 -1.451
H -1.327 -0.342 -1.460
H -0.019 -3.059 -1.410
H 2.024 -1.792 -1.399
H 0.601 -1.732 -3.336

**C[C@H](COc1ccccc1)OC(=O)CBr**

10.4 kcal/mol higher:
28
positions
C -2.659 0.309 -0.180
C -1.315 0.615 0.361
C -0.704 -0.539 1.114
O -0.546 -1.672 0.266
C 0.625 -1.744 -0.543
C 0.714 -2.932 -1.274
C 1.802 -3.080 -2.098
C 2.802 -2.083 -2.222
C 2.609 -0.928 -1.478
C 1.560 -0.711 -0.629
O -1.435 1.683 1.271
C -0.357 2.469 1.408
O 0.727 2.246 0.926
C -0.670 3.657 2.322
Br -1.580 4.957 1.320
H -3.087 1.105 -0.748
H -2.644 -0.592 -0.852
H -3.354 0.062 0.621
H -0.641 0.903 -0.492
H 0.300 -0.250 1.535
H -1.352 -0.887 1.895
H -0.025 -3.645 -1.191
H 1.896 -3.961 -2.735
H 3.641 -2.218 -2.907
H 3.349 -0.127 -1.581
H 1.455 0.171 -0.078
H -1.297 3.335 3.179
H 0.295 4.050 2.690

Relaxed:
28
positions
C -2.689 0.276 -0.167
C -1.303 0.590 0.339
C -0.681 -0.570 1.105
O -0.512 -1.703 0.278
C 0.589 -1.752 -0.534
C 0.716 -2.921 -1.285
C 1.800 -3.084 -2.131
C 2.768 -2.088 -2.238
C 2.630 -0.927 -1.492
C 1.543 -0.744 -0.637
O -1.435 1.699 1.260
C -0.352 2.463 1.428
O 0.724 2.258 0.927
C -0.648 3.628 2.332
Br -1.579 4.994 1.318
H -3.096 1.124 -0.713
H -2.643 -0.585 -0.830
H -3.352 0.043 0.665
H -0.648 0.899 -0.474
H 0.264 -0.268 1.558
H -1.365 -0.879 1.894
H -0.041 -3.685 -1.185
H 1.892 -3.995 -2.706
H 3.615 -2.217 -2.896
H 3.369 -0.142 -1.569
H 1.458 0.177 -0.080
H -1.304 3.345 3.147
H 0.277 4.065 2.684